A relaxed molecule, calculated positions (Å). Atoms in the order of the SMILES, hydrogens last

# CSC/C(=N\O)[Si](C)(C)C

Double bond: C4=N5

C4=N5 E: Si7 and O6 on opposite sides

{"atoms": ["C", "S", "C", "C", "N", "O", "Si", "C", "C", "C", "H", "H", "H", "H", "H", "H", "H", "H", "H", "H", "H", "H", "H", "H", "H"],
 "positions": [[-2.687, -0.698, -1.29], [-1.226, -0.316, -2.272], [-0.01, -1.36, -1.421], [0.124, -0.929, 0.011], [-0.339, -1.594, 1.006], [-0.962, -2.807, 0.623], [0.874, 0.74, 0.505], [1.962, 1.311, -0.898], [-0.508, 1.954, 0.805], [1.874, 0.492, 2.056], [-2.931, -1.755, -1.36], [-3.5, -0.106, -1.703], [-2.534, -0.424, -0.248], [0.924, -1.184, -1.954], [-0.285, -2.405, -1.514], [-1.217, -3.17, 1.474], [2.439, 2.259, -0.643], [1.383, 1.465, -1.809], [2.754, 0.591, -1.112], [-0.113, 2.928, 1.099], [-1.105, 2.086, -0.097], [-1.162, 1.6, 1.603], [1.243, 0.119, 2.862], [2.325, 1.432, 2.379], [2.675, -0.231, 1.897]]}